**Calculated geometry (isolated molecules, Å, at the energy minimum)**

41
C16H19N3O2S
H -4.147 -0.588 3.558
H -2.269 -1.904 -1.270
H -2.136 0.608 -1.136
C 0.231 2.563 -2.151
C -2.011 -0.626 3.404
H 1.514 0.029 -2.079
H 2.468 -0.775 2.405
S 0.716 -0.583 4.728
C -0.911 -0.673 2.518
H -1.837 -0.597 4.471
C 0.426 -0.674 2.991
H 0.407 -0.539 -3.307
H 2.580 -1.755 -0.824
H 2.049 -0.595 4.633
H 0.607 4.644 -1.980
H -1.484 -1.851 -2.855
N -0.419 1.771 -1.257
O 4.550 -0.542 -0.592
C -3.285 -0.621 2.909
C -0.428 -0.722 -1.354
C 2.453 -0.964 -0.098
H -1.341 0.675 -2.717
H 1.261 -1.712 -2.322
N -2.447 -0.700 0.660
N 3.430 -0.191 0.174
C -1.313 -1.904 -1.779
O 0.206 2.364 -3.354
H 5.197 0.117 -0.332
H 0.924 3.768 -0.469
C -3.444 -0.655 1.511
C -1.178 0.600 -1.643
C 1.438 -0.754 2.079
H -0.801 -2.844 -1.569
C -0.087 -0.785 0.150
H -4.438 -0.644 1.080
C 0.993 3.721 -1.553
C 1.200 -0.820 0.679
C 0.776 -0.738 -2.302
H 2.037 3.631 -1.842
C -1.162 -0.720 1.117
H -0.325 1.983 -0.281

Structure: CC(=O)NCC(C)(C)c1c(/C=N/O)cc(S)c2cccnc12

28
C9H13ClN4O
N 1.672 -0.543 2.651
N -1.513 -0.735 0.293
C 1.434 0.107 0.429
H -0.627 1.664 -0.468
H -4.166 0.943 0.819
H 1.945 -1.585 -1.682
H 2.335 0.052 -2.221
H 0.916 -0.770 -2.862
C -2.741 -0.322 -0.115
C 2.717 0.257 2.731
C -0.480 -1.113 -0.639
N 3.201 1.023 1.745
H -3.281 -0.069 1.982
N 1.037 -0.608 1.479
H 3.225 0.297 3.684
H -0.969 -1.263 -1.600
H -0.674 1.075 -2.123
C 0.629 -0.067 -0.851
O -3.038 -0.193 -1.291
C 1.522 -0.622 -1.968
H -4.527 -0.772 0.935
C -0.017 1.258 -1.274
H -1.310 -0.823 1.272
C 2.561 0.950 0.608
H -0.038 -2.056 -0.319
H 0.725 1.999 -1.557
C -3.728 -0.036 0.990
Cl 3.190 1.951 -0.648

Structure: CC(=O)NCC(C)(C)c1nncnc1Cl

43
C14H19N7O3
C 2.565 -2.339 0.583
H -3.759 -0.955 3.078
H 3.184 -2.420 -1.471
C -2.330 -0.973 1.513
N -2.419 -0.155 0.435
C 1.134 -2.718 0.308
C -0.640 0.003 -1.328
N -2.887 4.645 -0.083
H -2.761 0.781 0.557
N -1.602 2.256 -0.799
C 3.493 -2.236 -0.450
H 1.414 -0.074 -0.652
H 6.141 -1.364 1.454
N 0.187 3.479 -1.315
C -1.709 4.673 -0.556
H -2.126 -0.547 3.584
H -0.434 -1.445 -2.911
H -1.115 5.559 -0.732
N -1.073 3.471 -0.888
H -1.168 0.085 -3.429
C 0.469 -0.588 -0.453
N 0.505 2.236 -1.517
H 5.547 -1.786 -0.918
H 0.571 -0.005 -3.125
O -3.314 5.943 0.172
N 4.259 -1.731 2.189
H 1.072 -3.755 -0.017
C 4.797 -1.881 -0.146
H -1.945 -1.634 -0.909
H 2.306 -2.126 2.702
H 0.217 -0.446 0.604
C -2.866 -0.399 2.802
O -1.860 -2.099 1.456
H -3.114 0.658 2.728
H -2.765 -0.223 -1.606
H 0.523 -2.606 1.208
C -0.402 -0.365 -2.796
C 5.131 -1.643 1.184
C -0.594 1.495 -1.199
H -4.200 5.809 0.515
O 0.570 -1.964 -0.751
C 3.004 -2.069 1.875
C -2.006 -0.547 -0.894

Structure: CC(=O)NC[C@](C)(COCc1cccnc1)c1nnn(/C=N/O)n1